# Calculated vibrations (gas phase, harmonic)

## CN(CCl)[C@@]1(N)C[C@H]2[C@H](C#Cc3ccco3)SC[C@@H]2N1C, C15H20ClN3OS

Harmonic vibrations (cm^-1): 10, 23, 28, 47, 74, 76, 97, 122, 126, 158, 165, 180, 210, 224, 242, 255, 276, 293, 301, 336, 341, 360, 379, 422, 453, 463, 494, 502, 514, 554, 562, 584, 596, 605, 618, 642, 667, 692, 734, 753, 754, 827, 858, 867, 883, 901, 921, 923, 932, 953, 985, 1009, 1019, 1029, 1046, 1059, 1075, 1108, 1120, 1131, 1139, 1146, 1153, 1166, 1170, 1190, 1210, 1215, 1241, 1246, 1251, 1276, 1283, 1294, 1298, 1304, 1328, 1343, 1358, 1377, 1386, 1401, 1411, 1417, 1452, 1462, 1481, 1490, 1495, 1498, 1502, 1521, 1529, 1534, 1618, 1654, 2297, 2902, 2982, 3020, 3034, 3063, 3064, 3072, 3083, 3095, 3120, 3122, 3129, 3142, 3175, 3234, 3263, 3274, 3293, 3484, 3577
Zero-point energy: 9.165 eV
Entropy at 298.15 K (vibrations below 60 cm^-1 counted as 60): 627.6 J/(mol K)
Rotational constants (GHz): 0.364, 0.131, 0.105

## CN(CCl)[C@@H]1C[C@@H]2O[C@H](OC(=O)c3ncn[nH]3)C[C@@]2(C)N1, C12H18ClN5O3

Harmonic vibrations (cm^-1): 24, 32, 35, 68, 76, 82, 96, 135, 161, 177, 204, 208, 224, 236, 242, 275, 284, 334, 349, 366, 406, 423, 446, 499, 503, 529, 561, 572, 602, 623, 627, 640, 678, 690, 709, 742, 781, 804, 838, 852, 874, 908, 925, 932, 956, 966, 976, 1000, 1006, 1033, 1046, 1059, 1066, 1088, 1111, 1137, 1138, 1151, 1160, 1180, 1191, 1204, 1225, 1233, 1242, 1263, 1277, 1289, 1298, 1305, 1317, 1335, 1344, 1351, 1365, 1374, 1404, 1419, 1423, 1437, 1459, 1462, 1475, 1489, 1499, 1500, 1501, 1505, 1510, 1520, 1525, 1580, 1788, 2972, 3024, 3038, 3046, 3079, 3093, 3105, 3106, 3114, 3126, 3142, 3143, 3150, 3162, 3193, 3279, 3565, 3658
Zero-point energy: 8.676 eV
Entropy at 298.15 K (vibrations below 60 cm^-1 counted as 60): 596.7 J/(mol K)
Rotational constants (GHz): 0.826, 0.106, 0.102

## CN(CCl)[C@@H]1C[C@H]2O[C@@H](OC(=O)c3ncn[nH]3)C[C@@]2(C)N1, C12H18ClN5O3

Harmonic vibrations (cm^-1): 14, 27, 49, 59, 69, 76, 98, 128, 142, 182, 196, 207, 224, 243, 251, 265, 281, 324, 344, 371, 401, 418, 436, 460, 468, 518, 538, 561, 594, 615, 646, 663, 683, 717, 768, 794, 800, 833, 856, 880, 894, 906, 909, 930, 943, 960, 977, 993, 1000, 1015, 1028, 1048, 1075, 1088, 1125, 1138, 1146, 1148, 1157, 1159, 1184, 1191, 1209, 1235, 1241, 1270, 1275, 1310, 1312, 1314, 1323, 1327, 1353, 1354, 1363, 1387, 1389, 1404, 1409, 1416, 1436, 1457, 1467, 1482, 1485, 1487, 1496, 1499, 1503, 1505, 1519, 1576, 1810, 2965, 3001, 3037, 3061, 3067, 3080, 3102, 3117, 3123, 3124, 3136, 3138, 3145, 3148, 3226, 3277, 3560, 3578
Zero-point energy: 8.661 eV
Entropy at 298.15 K (vibrations below 60 cm^-1 counted as 60): 598.9 J/(mol K)
Rotational constants (GHz): 0.361, 0.254, 0.170

## CN(CCl)c1c(CP(C)C)cnnc1S, C9H15ClN3PS

Harmonic vibrations (cm^-1): 39, 44, 60, 71, 84, 122, 150, 169, 190, 194, 204, 210, 220, 238, 243, 274, 313, 343, 357, 373, 428, 433, 496, 550, 565, 602, 622, 650, 681, 719, 732, 795, 806, 812, 836, 890, 918, 931, 937, 949, 959, 969, 1022, 1068, 1139, 1146, 1152, 1209, 1221, 1238, 1276, 1288, 1318, 1321, 1333, 1345, 1398, 1443, 1462, 1466, 1468, 1475, 1478, 1483, 1489, 1498, 1527, 1572, 1604, 2703, 3022, 3023, 3026, 3037, 3092, 3109, 3112, 3114, 3119, 3128, 3128, 3155, 3176, 3189
Zero-point energy: 6.370 eV
Entropy at 298.15 K (vibrations below 60 cm^-1 counted as 60): 559.6 J/(mol K)
Rotational constants (GHz): 0.532, 0.334, 0.246